Bond lengths and angles of CC(C)C[C@@H]1CCC[C@@H](N)C1 (calculated, isolated molecules, atoms numbered as in the SMILES, hydrogens last)

bond: length (Å)
C1-C2: 1.524
C2-C3: 1.524
C2-C4: 1.529
C4-C5: 1.526
C5-C6: 1.528
C6-C7: 1.524
C7-C8: 1.525
C8-C9: 1.525
C9-N10: 1.467
C9-C11: 1.527
C11-C5: 1.528
C1-H12: 1.090
C1-H13: 1.090
C1-H14: 1.092
C2-H15: 1.094
C3-H16: 1.090
C3-H17: 1.092
C3-H18: 1.090
C4-H19: 1.096
C4-H20: 1.096
C5-H21: 1.093
C6-H22: 1.097
C6-H23: 1.092
C7-H24: 1.091
C7-H25: 1.091
C8-H26: 1.093
C8-H27: 1.094
C9-H28: 1.097
N10-H29: 1.012
N10-H30: 1.012
C11-H31: 1.096
C11-H32: 1.094

angle: value (degrees)
C1-C2-C3: 110.4
C1-C2-C4: 109.7
C3-C2-C4: 111.9
C2-C4-C5: 116.6
C4-C5-C6: 110.2
C4-C5-C11: 112.0
C6-C5-C11: 109.7
C5-C6-C7: 111.8
C6-C7-C8: 110.5
C7-C8-C9: 112.0
C8-C9-N10: 109.2
C8-C9-C11: 110.8
N10-C9-C11: 109.1
C9-C11-C5: 113.2